**Tautomers, computed (gas phase, 298.15 K, ±0.4 to 0.8 kcal/mol)**

tautomer A	tautomer B	ΔH (A to B) (kcal/mol)	ΔG (A to B) (kcal/mol)
C#CCNC(=O)c1cccc(OC(C)=O)c1	C#CCN=C(O)c1cccc(OC(=C)O)c1	37.2	38.3
C#CCNC(=O)c1cccc(OC(C)=O)c1	C#CCN=C(O)c1cccc(OC(C)=O)c1	12.8	13.4
C#CCNC(=O)c1cccc(OC(C)=O)c1	C#CCNC(=O)c1cccc(OC(=C)O)c1	25.0	25.4
COc1c(Cc2nc(Cl)co2)nnnc1C(F)(F)F	COC1=C(C(F)(F)F)NN=NC1=Cc1nc(Cl)co1	11.1	10.3
COc1c(Cc2nc(Cl)co2)nnnc1C(F)(F)F	COC1=C(C(F)(F)F)N=NNC1=Cc1nc(Cl)co1	0.2	0.0
COc1c(Cc2nc(Cl)co2)nnnc1C(F)(F)F	COc1c(C=C2NC(Cl)=CO2)nnnc1C(F)(F)F	7.8	7.8
Oc1cc(Cl)ccc1C(F)(F)F	O=C1C=C(Cl)C=CC1C(F)(F)F	19.0	18.5
O=CCC=C[N+](=O)[O-]	[O-][N+](O)=C=CC=CO	43.5	42.4
O=CCC=C[N+](=O)[O-]	O=CCC=C=[N+]([O-])O	38.0	36.9
O=CCC=C[N+](=O)[O-]	O=[N+]([O-])C=CC=CO	1.3	1.5